# Tautomeric equilibria, calculated (gas phase, 298.15 K, from a machine-learned potential, ±0.7 kcal/mol)

| tautomer A | tautomer B | ΔH (A to B) (kcal/mol) | ΔG (A to B) (kcal/mol) | B at equilibrium (%) |
| --- | --- | --- | --- | --- |
| CCc1cc(C(N)=O)ccc1C(F)(F)F | CCc1cc(C(=N)O)ccc1C(F)(F)F | 11.4 | 11.7 | <1 |